Bond lengths and angles of CC(C)(C)[C@@H]1C[C@H]1/C=C/N, computed (isolated molecules, atoms numbered as in the SMILES, hydrogens last)

| bond | length (Å) |
| --- | --- |
| C1-C2 | 1.526 |
| C2-C3 | 1.528 |
| C2-C4 | 1.528 |
| C2-C5 | 1.520 |
| C5-C6 | 1.503 |
| C6-C7 | 1.515 |
| C7-C8 | 1.482 |
| C8=C9 | 1.336 |
| C9-N10 | 1.398 |
| C7-C5 | 1.500 |

| angle | value (degrees) |
| --- | --- |
| C1-C2-C3 | 108.9 |
| C1-C2-C4 | 108.9 |
| C1-C2-C5 | 113.2 |
| C3-C2-C4 | 109.6 |
| C3-C2-C5 | 108.2 |
| C4-C2-C5 | 108.0 |
| C2-C5-C6 | 123.7 |
| C2-C5-C7 | 123.5 |
| C6-C5-C7 | 60.6 |
| C5-C6-C7 | 59.6 |
| C6-C7-C8 | 120.7 |
| C6-C7-C5 | 59.8 |
| C8-C7-C5 | 121.6 |
| C7-C8-C9 | 124.1 |